Computed geometry (isolated molecules, Å, at the energy minimum):

**N[C@H]1C[C@@H](S)C(=O)O1, C4H7NO2S**

Rotational constants (GHz): 3.004, 1.280, 0.962

15
N[C@H]1C[C@@H](S)C(=O)O1 C4H7NO2S
H 0.342 1.871 -0.572
C -1.139 -0.520 -0.271
S -1.690 -2.235 -0.347
N 2.142 1.006 -0.136
O -1.545 -0.315 2.127
H 0.167 -0.098 -1.996
C 0.733 0.937 -0.169
H -2.445 -2.152 0.756
O 0.147 0.802 1.171
C -0.908 -0.037 1.154
H -1.900 0.133 -0.704
C 0.210 -0.275 -0.925
H 2.544 0.183 0.291
H 2.470 1.823 0.358
H 0.871 -1.122 -0.736

**N[C@H]1C[C@H]([N+](=O)[O-])C(=O)O1, C4H6N2O4**

Rotational constants (GHz): 2.287, 1.113, 0.889

16
N[C@H]1C[C@H]([N+](=O)[O-])C(=O)O1 C4H6N2O4
O 1.449 -0.992 1.640
O -1.435 0.076 0.508
C -0.747 -0.789 -0.465
N 1.698 0.177 1.378
H -0.531 -1.712 0.065
C 0.781 0.850 0.402
C -0.601 0.964 1.065
O 2.611 0.833 1.839
H 0.323 0.627 -1.665
N -1.540 -1.063 -1.597
H 1.206 1.828 0.217
H 1.346 -0.681 -1.058
C 0.522 -0.018 -0.810
O -0.900 1.731 1.928
H -1.826 -0.222 -2.077
H -2.356 -1.611 -1.370

**N[C@H]1C[C@@H](c2ccccc2)C(=O)O1, C10H11NO2**

Rotational constants (GHz): 1.814, 0.468, 0.438

24
N[C@H]1C[C@@H](c2ccccc2)C(=O)O1 C10H11NO2
H 0.707 -4.235 -0.207
H 0.675 3.676 -0.608
H -0.563 4.410 -1.398
H 0.531 0.217 1.929
C -0.025 -2.224 -0.348
O -2.169 0.810 1.457
C -0.077 -0.962 0.237
H -1.460 2.370 -2.085
C 1.335 -3.041 1.463
O -1.527 2.351 -0.033
H 1.783 -1.610 2.999
C 0.678 -3.260 0.259
C -1.576 1.091 0.458
C 1.284 -1.784 2.057
C -0.740 2.402 -1.267
C -0.789 0.161 -0.460
N 0.022 3.588 -1.374
H 1.006 1.345 -0.624
H -1.523 -0.259 -1.154
C 0.106 1.144 -1.210
H 0.408 0.805 -2.197
H 1.877 -3.845 1.940
C 0.583 -0.751 1.448
H -0.542 -2.399 -1.283

**N[C@H]1CCC(=O)O1, C4H7NO2**

Rotational constants (GHz): 5.529, 2.216, 1.695

14
N[C@H]1CCC(=O)O1 C4H7NO2
O -2.744 -0.677 -0.215
H -1.317 1.746 0.398
H 1.080 1.638 -0.130
N 1.729 -1.177 0.351
C 0.464 0.786 -0.404
H 0.660 0.017 1.621
C -1.032 1.054 -0.396
H 1.800 -1.921 1.029
H 0.786 0.431 -1.384
O -0.657 -1.081 0.491
H 1.689 -1.585 -0.572
H -1.446 1.420 -1.329
C -1.620 -0.300 -0.056
C 0.607 -0.351 0.596